Geometry, computed (gas phase, Å, at the energy minimum)

24
C10H12FN
H 1.6703 1.7602 0.9486
H 0.9237 -4.7973 0.3195
H -0.1972 -3.9007 -0.8463
H 0.8857 -0.3558 1.5436
N -1.0917 -1.0957 1.2016
C 0.5637 3.1911 -0.1956
H 1.9713 -2.7031 0.9511
C -0.1370 0.8996 0.1791
C -1.5214 2.3926 -1.1320
H 0.0420 -1.5019 -1.1388
H -0.9090 -2.0451 1.5011
H -1.4695 -0.5902 1.9920
F -0.8090 4.6054 -1.4714
C 0.7782 1.9338 0.3602
C -1.2881 1.1431 -0.5701
C 0.1450 -0.4734 0.7407
C 0.7689 -1.3743 -0.3345
H -2.0071 0.3466 -0.6982
H -2.4092 2.5979 -1.7113
C 0.6022 -3.8632 -0.1178
H 1.2627 4.0023 -0.0573
H 1.6396 -0.8591 -0.7456
C 1.1728 -2.7055 0.2152
C -0.5868 3.3928 -0.9337

Structure: C=CC[C@H](N)c1ccc(F)cc1

11
C4H5BrS
H -2.0644 0.2380 -0.5864
C 0.6736 0.1502 -0.8244
C 2.0070 0.0720 -0.7788
Br -0.1518 0.5619 -2.4818
H 0.3425 -0.2950 1.2414
H -1.6228 -0.5013 2.5861
H 2.4901 -0.1601 0.1605
H 2.6195 0.2350 -1.6505
S -2.5800 -0.2447 1.6871
C -0.1879 -0.0630 0.3242
C -1.5256 0.0069 0.3226

Structure: C=C(Br)/C=C/S